**Computed reaction energies (isolated molecules, 298.15 K, from a machine-learned potential, ±0.7 kcal/mol)**

reaction	heat of reaction (kcal/mol)	ΔG (kcal/mol)	log10 K
O=C(CCO)OCCO + water (O) → O=C(O)CCO + ethylene glycol (OCCO)	3.6	2.2	-1.6
O=C(CCO)OCCO + chlorine (ClCl) → O=C(CCO)OC(Cl)CO + hydrogen chloride (Cl)	-30.0	-29.2	21.4
COC(=O)c1cccc(NCC(F)(F)F)c1 + nitric acid (O[N+](=O)[O-]) → COC(=O)c1cc(NCC(F)(F)F)cc([N+](=O)[O-])c1 + water (O)	-29.9	-28.4	20.8
COC(=O)c1cccc(NCC(F)(F)F)c1 + nitric acid (O[N+](=O)[O-]) → COC(=O)c1cccc(NCC(F)(F)F)c1[N+](=O)[O-] + water (O)	-24.5	-22.7	16.6
FC1CCCCC1C1CC1 + chlorine (ClCl) → FC1CC(Cl)CCC1C1CC1 + hydrogen chloride (Cl)	-31.8	-31.3	23.0
FC1CCCCC1C1CC1 + hydrogen ([H][H]) → CC(C)C1CCCCC1F	-35.8	-27.8	20.4
COc1cc2cccc(S)c2[nH]1 + chlorine (ClCl) → Sc1cccc2cc(OCCl)[nH]c12 + hydrogen chloride (Cl)	-28.8	-28.0	20.5
COc1cc2cccc(S)c2[nH]1 + chlorine (ClCl) → COc1[nH]c2c(S)cccc2c1Cl + hydrogen chloride (Cl)	-24.3	-24.0	17.6
O=[N+]([O-])c1cccc2ccc(S)cc12 + nitric acid (O[N+](=O)[O-]) → O=[N+]([O-])c1ccc([N+](=O)[O-])c2cc(S)ccc12 + water (O)	-24.0	-22.7	16.6
O=[N+]([O-])c1cccc2ccc(S)cc12 + 3 hydrogen ([H][H]) → Nc1cccc2ccc(S)cc12 + 2 water (O)	-112.2	-109.3	80.1
COCC(=O)NCC(=O)O + chlorine (ClCl) → COC(Cl)C(=O)NCC(=O)O + hydrogen chloride (Cl)	-30.5	-30.6	22.4
COCC(=O)NCC(=O)O + water (O) → COCC(=O)O + glycine (NCC(=O)O)	8.3	5.6	-4.1